Computed tautomers (isolated molecules, 298.15 K, ±1.5 to 4 kJ/mol)

tautomer A,tautomer B,ΔH (A to B) (kJ/mol),ΔG (A to B) (kJ/mol),B at equilibrium (%)
N#Cc1c(F)c(SCCN)nc(NCc2nnno2)c1C(F)(F)F,N#Cc1c(F)c(SCCN)[nH]c(=NCc2nnno2)c1C(F)(F)F,75.4,75.6,<1
N#Cc1c[nH]c(S(=O)(=O)NC(OCC[N+](=O)[O-])C(F)(F)F)n1,N#Cc1cnc(S(=O)(=O)NC(OCC[N+](=O)[O-])C(F)(F)F)[nH]1,9.3,13.1,<1
N#Cc1c[nH]c(S(=O)(=O)NC(OCC[N+](=O)[O-])C(F)(F)F)n1,N#Cc1c[nH]c(S(=O)(=O)NC(OCC=[N+]([O-])O)C(F)(F)F)n1,51.6,54.0,<1
N#Cc1c[nH]c(S(=O)(=O)NC(OCC[N+](=O)[O-])C(F)(F)F)n1,N#Cc1cnc(S(=O)(=O)NC(OCC=[N+]([O-])O)C(F)(F)F)[nH]1,62.2,61.8,<1
N#Cc1c[nH]nc1Cl,N#Cc1cn[nH]c1Cl,4.4,4.1,16
N#Cc1cc(C(CO)C(N)=O)c(C=NO)cc1C(F)F,N#Cc1cc(=C(CO)C(N)=O)c(=CNO)cc1C(F)F,131.3,137.4,<1
N#Cc1cc(C(CO)C(N)=O)c(C=NO)cc1C(F)F,N#Cc1cc(C(CO)C(=N)O)c(CN=O)cc1C(F)F,135.2,135.6,<1
N#Cc1cc(C(CO)C(N)=O)c(C=NO)cc1C(F)F,N#Cc1cc(C(CO)=C(N)O)c(C=NO)cc1C(F)F,72.8,76.3,<1
N#Cc1cc(C(CO)C(N)=O)c(C=NO)cc1C(F)F,N#Cc1cc(C(CO)C(=N)O)c(C=NO)cc1C(F)F,47.1,52.2,<1
N#Cc1cc(C=Nc2cc(F)nc(N)n2)co1,N#Cc1cc(C=Nc2cc(F)nc(=N)[nH]2)co1,84.4,84.0,<1
N#Cc1cc(C=Nc2cc(F)nc(N)n2)co1,N#Cc1cc(C=Nc2cc(F)[nH]c(=N)n2)co1,93.8,92.9,<1
N#Cc1cc2nnoc2c(OC(N)=O)n1,N#Cc1cc2nnoc2c(OC(=N)O)n1,78.7,80.4,<1